Calculated vibrations (isolated molecules, harmonic):

CP(C)[C@H]1C[C@@H](OC(=O)c2c[nH]c(C(C)(C)C)c2)[C@H]2CC[C@@H]21, C18H28NO2P:

Harmonic vibrations (cm^-1): 18, 20, 25, 43, 47, 73, 75, 105, 122, 148, 176, 185, 190, 194, 207, 224, 235, 244, 251, 268, 274, 280, 294, 303, 340, 343, 360, 387, 424, 430, 463, 474, 523, 530, 567, 578, 607, 625, 687, 703, 715, 729, 746, 772, 807, 812, 822, 834, 842, 851, 855, 857, 871, 917, 928, 940, 944, 945, 958, 964, 964, 974, 981, 1004, 1004, 1049, 1053, 1054, 1070, 1083, 1107, 1137, 1142, 1153, 1187, 1191, 1200, 1221, 1227, 1229, 1247, 1247, 1252, 1264, 1268, 1285, 1298, 1305, 1314, 1318, 1328, 1365, 1391, 1401, 1402, 1408, 1417, 1430, 1448, 1458, 1466, 1468, 1476, 1478, 1480, 1486, 1486, 1488, 1493, 1504, 1509, 1512, 1520, 1556, 1623, 1772, 3002, 3005, 3019, 3021, 3022, 3025, 3028, 3035, 3052, 3061, 3075, 3096, 3101, 3104, 3107, 3108, 3112, 3113, 3117, 3117, 3118, 3122, 3124, 3126, 3145, 3268, 3275, 3677
Zero-point energy: 270.9 kcal/mol
Entropy at 298.15 K (vibrations below 60 cm^-1 counted as 60): 673.4 J/(mol K)
Rotational constants (GHz): 0.533, 0.104, 0.098

CP(C)[C@H]1C[C@H](O[C@H](B(O)O)c2ncno2)CC[C@]1(N)O, C11H21BN3O5P:

Harmonic vibrations (cm^-1): 18, 31, 39, 44, 48, 54, 71, 105, 117, 157, 172, 192, 196, 230, 237, 245, 254, 263, 284, 295, 300, 311, 341, 350, 379, 398, 426, 459, 482, 507, 521, 546, 562, 572, 608, 652, 662, 682, 703, 727, 737, 764, 788, 789, 832, 853, 854, 872, 886, 903, 922, 925, 926, 941, 955, 971, 971, 988, 1011, 1020, 1026, 1046, 1064, 1072, 1079, 1117, 1135, 1161, 1172, 1184, 1205, 1228, 1240, 1261, 1282, 1300, 1308, 1314, 1330, 1347, 1352, 1357, 1378, 1381, 1390, 1400, 1404, 1419, 1464, 1469, 1476, 1480, 1483, 1486, 1491, 1507, 1516, 1618, 1657, 3006, 3015, 3019, 3026, 3028, 3034, 3042, 3052, 3091, 3105, 3108, 3109, 3109, 3133, 3161, 3274, 3488, 3600, 3802, 3804, 3858
Zero-point energy: 215.3 kcal/mol
Entropy at 298.15 K (vibrations below 60 cm^-1 counted as 60): 647.7 J/(mol K)
Rotational constants (GHz): 0.420, 0.177, 0.172